# Interaction energies, calculated (gas phase, molecules kept rigid in the shapes that they have in contact, zero with the same shapes far apart, machine-learned potential, ±0.1 kcal/mol)

## O=C=NCF and Cl, N···Cl

| distance (Å) | energy (kcal/mol) |
| --- | --- |
| 2.90 | -0.9 |
| 3.10 | -3.0 |
| 3.30 | -3.5 |
| 3.50 | -3.2 |
| 3.70 | -2.7 |
| 4.00 | -1.9 |
| 4.30 | -1.3 |
| 4.80 | -0.7 |
| 5.30 | -0.3 |
| 6.30 | -0.1 |
| 7.30 | 0.0 |
| 9.30 | 0.0 |

## C=C[C@@H](O)C#N and C1CO1, H···O

| distance (Å) | energy (kcal/mol) |
| --- | --- |
| 1.42 | -3.8 |
| 1.62 | -9.7 |
| 1.82 | -10.9 |
| 2.02 | -10.3 |
| 2.22 | -8.9 |
| 2.52 | -6.8 |
| 2.82 | -5.1 |
| 3.32 | -3.1 |
| 3.82 | -2.0 |
| 4.82 | -0.9 |
| 5.82 | -0.5 |
| 7.82 | -0.2 |

## [C-]#[N+]CCC=C and O=c1cc[nH]c(=O)[nH]1, C···H

| distance (Å) | energy (kcal/mol) |
| --- | --- |
| 1.76 | -5.2 |
| 1.96 | -9.0 |
| 2.16 | -9.9 |
| 2.36 | -9.4 |
| 2.56 | -8.4 |
| 2.86 | -6.7 |
| 3.16 | -5.3 |
| 3.66 | -3.6 |
| 4.16 | -2.5 |
| 5.16 | -1.3 |
| 6.16 | -0.8 |
| 8.16 | -0.4 |

## COC(=O)CO and c1cnc[nH]1, O···H

| distance (Å) | energy (kcal/mol) |
| --- | --- |
| 1.53 | -2.2 |
| 1.73 | -6.1 |
| 1.93 | -6.9 |
| 2.13 | -6.5 |
| 2.33 | -5.7 |
| 2.63 | -4.3 |
| 2.93 | -3.3 |
| 3.43 | -2.1 |
| 3.93 | -1.4 |
| 4.93 | -0.7 |
| 5.93 | -0.4 |
| 7.93 | -0.2 |